A relaxed molecule: computed positions (Å); atoms in the order of the SMILES, hydrogens last

CP(C)[C@H](Cl)CCc1ccc(Cl)cc1

29
CP(C)[C@H](Cl)CCc1ccc(Cl)cc1
C -2.119 2.881 0.554
P -0.472 2.656 -0.212
C 0.524 3.767 0.853
C -0.007 0.994 0.455
Cl -0.163 0.834 2.251
C 1.399 0.598 0.029
C 1.774 -0.849 0.360
C 0.820 -1.840 -0.248
C -0.140 -2.485 0.530
C -1.054 -3.366 -0.039
C -1.006 -3.601 -1.404
Cl -2.136 -4.699 -2.125
C -0.060 -2.974 -2.206
C 0.845 -2.098 -1.620
H -2.818 2.160 0.135
H -2.087 2.765 1.638
H -2.478 3.879 0.307
H 0.204 4.790 0.663
H 0.394 3.539 1.910
H 1.579 3.693 0.592
H -0.729 0.281 0.055
H 1.460 0.750 -1.052
H 2.121 1.274 0.493
H 1.797 -0.979 1.442
H 2.784 -1.034 -0.011
H -0.178 -2.291 1.593
H -1.797 -3.863 0.567
H -0.035 -3.174 -3.267
H 1.583 -1.609 -2.244

Aromatic bonds: C8:C9, C8:C14, C9:C10, C10:C11, C11:C13, C13:C14

Angles: C1–P2–C3 100°, C1–P2–C4 101°, C3–P2–C4 101°, P2–C4–Cl5 115°, P2–C4–C6 111°, Cl5–C4–C6 110°, C4–C6–C7 114°, C6–C7–C8 112°, C7–C8–C9 121°, C7–C8–C14 121°, C9–C8–C14 118°, C8–C9–C10 121°, C9–C10–C11 119°, C10–C11–Cl12 120°, C10–C11–C13 121°, Cl12–C11–C13 119°, C11–C13–C14 119°, C8–C14–C13 121°